Computed conformers (isolated molecules, atoms numbered as in the SMILES, hydrogens last, ±0.4 kJ/mol)

**O=C(/C=C/C(F)(F)F)CCCO**

| conformer | shape | ΔE (kJ/mol) |
| --- | --- | --- |
| 1 | O1-C2-C3-C4 -3°; C3-C4-C5-F6 -122°; O1-C2-C9-C10 6°; C2-C9-C10-C11 71°; C9-C10-C11-O12 61° | 0.00 |
| 2 | O1-C2-C3-C4 178°; C3-C4-C5-F6 118°; O1-C2-C9-C10 6°; C2-C9-C10-C11 83°; C9-C10-C11-O12 -50°; hydrogen bond O12-H···O1 2.21 Å | 0.29 |
| 3 | O1-C2-C3-C4 175°; C3-C4-C5-F6 -2°; O1-C2-C9-C10 -87°; C2-C9-C10-C11 51°; C9-C10-C11-O12 50°; hydrogen bond O12-H···O1 2.19 Å | 1.23 |
| 4 | O1-C2-C3-C4 -4°; C3-C4-C5-F6 -122°; O1-C2-C9-C10 -1°; C2-C9-C10-C11 178°; C9-C10-C11-O12 60° | 1.69 |
| 5 | O1-C2-C3-C4 -1°; C3-C4-C5-F6 120°; O1-C2-C9-C10 -1°; C2-C9-C10-C11 -178°; C9-C10-C11-O12 59° | 2.67 |

**O=C(/C=C\C(F)(F)F)CCCO**

| conformer | shape | ΔE (kJ/mol) |
| --- | --- | --- |
| 1 | O1-C2-C3-C4 -84°; C3-C4-C5-F6 -129°; O1-C2-C9-C10 -20°; C2-C9-C10-C11 -79°; C9-C10-C11-O12 49° | 0.00 |
| 2 | O1-C2-C3-C4 -28°; C3-C4-C5-F6 -163°; O1-C2-C9-C10 15°; C2-C9-C10-C11 81°; C9-C10-C11-O12 -47° | 2.35 |
| 3 | O1-C2-C3-C4 -35°; C3-C4-C5-F6 -41°; O1-C2-C9-C10 84°; C2-C9-C10-C11 -54°; C9-C10-C11-O12 -49°; hydrogen bond O12-H···O1 2.21 Å | 3.75 |
| 4 | O1-C2-C3-C4 26°; C3-C4-C5-F6 -77°; O1-C2-C9-C10 4°; C2-C9-C10-C11 71°; C9-C10-C11-O12 60° | 3.78 |
| 5 | O1-C2-C3-C4 -128°; C3-C4-C5-F6 24°; O1-C2-C9-C10 -59°; C2-C9-C10-C11 -78°; C9-C10-C11-O12 56° | 3.96 |